Bonds broken and formed, computed (gas phase, 298.15 K, bond dissociation enthalpies in kJ/mol, from a machine-learned potential, ±1.7 kJ/mol):

ClC1CN1 + S (hydrogen sulfide) -> SN1CC1Cl + [H][H] (hydrogen)
Broken: N-H in ClC1CN1 403, S-H in S (hydrogen sulfide) 380
Formed: N-S in SN1CC1Cl 245, H-H in [H][H] (hydrogen) 435
ΔH = 783 - 680 = 103 kJ/mol